Reaction energies, computed (gas phase, 298.15 K, from a machine-learned potential, ±3 kJ/mol)

| reaction | heat of reaction (kJ/mol) |
| --- | --- |
| Cc1c[nH]c(C)n1 + nitric acid (O[N+](=O)[O-]) ⇌ Cc1nc(C)c([N+](=O)[O-])[nH]1 + water (O) | -128 |
| Cc1c[nH]c(C)n1 + chlorine (ClCl) ⇌ Cc1nc(CCl)c[nH]1 + hydrogen chloride (Cl) | -113 |
| Cc1c[nH]c(C)n1 + chlorine (ClCl) ⇌ Cc1c[nH]c(CCl)n1 + hydrogen chloride (Cl) | -112 |
| Cc1c[nH]c(C2CC2)n1 + chlorine (ClCl) ⇌ Cc1c[nH]c(C2(Cl)CC2)n1 + hydrogen chloride (Cl) | -124 |
| Cc1c[nH]c(C2CC2)n1 + chlorine (ClCl) ⇌ Cc1c[nH]c(C2CC2Cl)n1 + hydrogen chloride (Cl) | -119 |
| Cc1c[nH]c(C2CC2)n1 + hydrogen ([H][H]) ⇌ CCCc1nc(C)c[nH]1 | -148 |
| Cc1c[nH]c(C2CC2)n1 + nitric acid (O[N+](=O)[O-]) ⇌ Cc1nc(C2CC2)[nH]c1[N+](=O)[O-] + water (O) | -130 |
| Cc1c[nH]c(CO)n1 + nitric acid (O[N+](=O)[O-]) ⇌ Cc1nc(CO)[nH]c1[N+](=O)[O-] + water (O) | -126 |
| Cc1c[nH]c(CO)n1 + chlorine (ClCl) ⇌ Cc1nc(CO)[nH]c1Cl + hydrogen chloride (Cl) | -112 |
| Cc1c[nH]c(CO)n1 ⇌ Cc1c[nH]c(C=O)n1 + hydrogen ([H][H]) | 57 |
| Cc1c[nH]c(CO)n1 + chlorine (ClCl) ⇌ OCc1nc(CCl)c[nH]1 + hydrogen chloride (Cl) | -113 |